**Computed geometry (isolated molecules, Å, at the energy minimum)**

C=CCOc1cccc([N+](=O)[O-])c1, C9H9NO3:

22
C=CCOc1cccc([N+](=O)[O-])c1 C9H9NO3
H -0.821 0.115 -1.919
H 0.306 -1.180 -5.175
C 1.803 0.274 1.067
C -0.697 0.663 2.116
H -1.500 -0.020 0.265
O -2.999 0.601 1.951
H 2.540 0.972 2.944
H 0.256 1.327 3.908
C 0.675 -0.014 0.291
C 1.661 0.752 2.357
N -2.045 0.870 2.667
H -0.711 0.090 -4.299
O -2.131 1.299 3.807
H 2.779 0.115 0.631
C 0.396 0.956 2.906
C -0.597 0.182 0.816
C -0.213 -0.780 -1.770
O 0.919 -0.474 -0.958
H 0.958 -2.148 -3.025
C -0.053 -0.768 -4.244
C 0.293 -1.295 -3.073
H -0.821 -1.537 -1.264

Rotational constants (GHz): 1.519, 0.419, 0.333

C=Cc1cccc(OCC#N)c1, C10H9NO:

21
C=Cc1cccc(OCC#N)c1 C10H9NO
C -1.319 -0.219 0.110
H -2.821 -1.537 -0.658
C -2.228 0.374 1.101
H 0.371 0.984 0.649
C -1.864 1.079 2.176
C -1.790 -1.221 -0.733
H -0.827 1.267 2.421
H 1.991 1.913 -0.515
H 3.614 1.293 -0.860
C 2.859 0.775 1.019
C 0.016 0.197 0.001
C -0.938 -1.824 -1.655
C 0.382 -1.424 -1.756
C 2.653 1.051 -0.415
O 2.165 -0.059 -1.120
H -2.607 1.471 2.853
H 1.060 -1.871 -2.469
H -3.282 0.185 0.932
C 0.849 -0.404 -0.927
H -1.309 -2.607 -2.301
N 3.024 0.576 2.146

Rotational constants (GHz): 1.236, 0.774, 0.509

C=Cc1cccc(OCC(C)C)c1, C12H16O:

29
C=Cc1cccc(OCC(C)C)c1 C12H16O
C -0.814 0.381 -1.090
H -3.342 1.282 -3.243
C 0.470 2.306 -2.633
H 1.268 0.276 3.421
H -1.316 -0.364 -0.493
O 1.270 0.131 0.129
H 0.711 -3.245 2.212
C 0.513 0.702 -0.844
H 2.556 0.654 2.274
H 2.516 -1.696 1.452
C 0.647 -0.832 0.963
C -3.699 -0.163 -1.787
H -1.400 2.488 -3.682
C -2.919 0.720 -2.419
C 1.655 -1.297 1.994
H 2.853 -0.478 3.598
H 0.170 -2.038 3.382
C 2.115 -0.141 2.871
H -4.724 -0.308 -2.094
C -1.514 1.027 -2.120
H 0.301 -1.676 0.358
H 0.969 3.056 -3.231
C -0.863 1.988 -2.887
H -3.347 -0.759 -0.956
C 1.161 1.670 -1.620
C 1.036 -2.409 2.831
H 1.753 -2.787 3.558
H -0.220 -0.386 1.462
H 2.195 1.900 -1.405

Rotational constants (GHz): 1.349, 0.409, 0.324

C=Cc1cccc(OCCl)c1, C9H9ClO:

20
C=Cc1cccc(OCCl)c1 C9H9ClO
O 1.310 -1.991 0.839
C -0.986 -1.668 1.104
C -2.101 0.264 0.193
H 0.106 3.703 -1.835
C 2.501 -1.682 0.218
H 1.207 2.438 -1.073
C -0.892 0.757 -0.292
H -3.008 0.830 0.031
C -2.143 -0.940 0.893
H 1.222 0.400 -0.448
H 2.362 -1.377 -0.817
C -0.878 2.046 -0.995
Cl 3.387 -0.342 1.028
C 0.204 2.760 -1.320
H -1.855 2.440 -1.249
C 0.281 0.017 -0.084
H -0.992 -2.607 1.637
H -3.085 -1.311 1.271
C 0.222 -1.184 0.602
H 3.138 -2.553 0.297

Rotational constants (GHz): 1.303, 0.696, 0.475

C=Cc1cccc(OCF)c1, C9H9FO:

20
C=Cc1cccc(OCF)c1 C9H9FO
H 0.910 -3.758 1.222
H 0.106 -0.994 -0.958
C -0.448 1.564 1.881
H -0.164 2.663 -1.955
C -0.155 1.090 -0.473
H -0.616 2.278 2.675
C -0.089 -0.688 1.152
C -0.309 0.221 2.185
H 1.510 -2.408 0.179
C -0.021 -0.272 -0.167
H 0.035 1.318 -3.934
C -0.100 1.586 -1.854
C 0.647 -2.868 0.660
H 0.066 -0.231 -2.939
H -0.361 -0.142 3.201
C -0.365 1.999 0.561
O 0.038 -2.004 1.540
H -0.472 3.050 0.329
C 0.008 0.848 -2.963
F -0.221 -3.252 -0.342

Rotational constants (GHz): 1.481, 0.887, 0.567

C=Cc1cccc(OCOC(C)=O)c1, C11H12O3:

26
C=Cc1cccc(OCOC(C)=O)c1 C11H12O3
H 0.955 2.846 -1.790
H 0.479 -0.721 0.513
C -2.906 -2.215 -1.442
H 0.239 -1.541 2.454
C 0.702 0.333 0.465
H 1.268 1.022 3.785
H 0.561 -1.281 -3.046
C 1.220 2.411 1.571
C -1.738 -1.681 -2.212
O -1.733 -1.378 -3.372
C 0.960 1.045 1.645
H -3.134 -1.540 -0.620
O 0.475 0.381 -1.960
O -0.645 -1.587 -1.405
C 0.957 2.364 -0.823
H 0.609 -1.245 4.234
C 0.950 0.393 2.961
H 1.351 -1.396 -1.427
H 1.420 2.964 2.479
C 1.212 3.065 0.342
H 1.412 4.126 0.294
C 0.709 0.993 -0.754
H -2.651 -3.183 -1.016
C 0.581 -0.864 3.224
H -3.761 -2.306 -2.101
C 0.510 -1.008 -1.998

Rotational constants (GHz): 1.080, 0.418, 0.329